Electron affinities of radicals (calculated, isolated molecules, 298.15 K, from a machine-learned potential, ±0.02 eV):

radical: anion | electron affinity (eV)
O=S(=O)([CH]O)NCF: O=S(=O)([CH-]O)NCF | 1.747
O=S(=O)([CH]O)NCCO: O=S(=O)([CH-]O)NCCO | 1.785
O=S(=O)([CH]O)NCS: O=S(=O)([CH-]O)NCS | 1.820
O=S(=O)([CH]F)NCF: O=S(=O)([CH-]F)NCF | 2.208
C=C(C)[CH]S(=O)(=O)O: C=C(C)[CH-]S(=O)(=O)O | 2.231
O=CCNS(=O)(=O)[CH]F: O=CCNS(=O)(=O)[CH-]F | 2.298
C#CC[CH]S(=O)(=O)O: C#CC[CH-]S(=O)(=O)O | 2.404
O=S(=O)([CH]S)NCBr: O=S(=O)([CH-]S)NCBr | 2.458
O=C[CH]NS(=O)(=O)CF: O=C[CH-]NS(=O)(=O)CF | 2.484
O=S(=O)([CH]Cl)NCS: O=S(=O)([CH-]Cl)NCS | 2.541
O=S(=O)([CH]CO)NCO: O=S(=O)([CH-]CO)NCO | 2.632
O=S(=O)([CH]Br)NCS: O=S(=O)([CH-]Br)NCS | 2.634
O=S(=O)(CBr)NC[S]: O=S(=O)(CBr)NC[S-] | 3.094
O=S(=O)(CCl)NC[S]: O=S(=O)(CCl)NC[S-] | 3.099
O=S(=O)(C[S])NCBr: O=S(=O)(C[S-])NCBr | 3.131
[O]CS(=O)(=O)NCF: O=S(=O)(C[O-])NCF | 3.380
O=C[CH]S(=O)(=O)NCF: O=C[CH-]S(=O)(=O)NCF | 3.409
O=S(=O)(CO)NC[S]: O=S(=O)(CO)NC[S-] | 3.423
[O]CS(=O)(=O)NCS: O=S(=O)(C[O-])NCS | 3.444
O=S(=O)(CO)[N]CS: O=S(=O)(CO)[N-]CS | 3.484
O=S(=O)(CO)[N]CCO: O=S(=O)(CO)[N-]CCO | 3.524
[O]CNS(=O)(=O)CCO: O=S(=O)(CCO)NC[O-] | 3.548
O=S(=O)(CCl)[N]CS: O=S(=O)(CCl)[N-]CS | 3.563
O=S(=O)(CBr)[N]CS: O=S(=O)(CBr)[N-]CS | 3.622
O=S(=O)(CCO)[N]CO: O=S(=O)(CCO)[N-]CO | 3.685
O=CC[N]S(=O)(=O)CF: O=CC[N-]S(=O)(=O)CF | 3.718
[O]CS(=O)(=O)NCCO: O=S(=O)(C[O-])NCCO | 3.811
O=S(=O)(CF)[N]CF: O=S(=O)(CF)[N-]CF | 3.842
O=S(=O)(CO)[N]CF: O=S(=O)(CO)[N-]CF | 3.844
O=CCS(=O)(=O)[N]CF: O=CCS(=O)(=O)[N-]CF | 3.919
[C]#CCCS(=O)(=O)O: [C-]#CCCS(=O)(=O)O | 4.113
C=C(C)CS([O])(=O)=O: C=C(C)CS(=O)(=O)[O-] | 4.574
C#CCCS([O])(=O)=O: C#CCCS(=O)(=O)[O-] | 4.717